## Computed electron affinities of radicals (isolated molecules, 298.15 K, machine-learned potential, ±0.5 kcal/mol)

radical: anion; electron affinity (kcal/mol)
[CH2]C(=O)c1nc(C=O)c[nH]1: [CH2-]C(=O)c1nc(C=O)c[nH]1; 59.6
CC(=O)C1=NC(C=O)=C[N]1: CC(=O)c1nc(C=O)c[n-]1; 88.8